Calculated reaction enthalpies from bond strengths (gas phase, 298.15 K, bond dissociation enthalpies in kJ/mol, from a machine-learned potential, ±2 kJ/mol)

O=NOc1ncccc1C1CC1 + O -> Oc1ncccc1C1CC1 + O=NO: ΔH -16.1 kJ/mol
  broken: C-O in O=NOc1ncccc1C1CC1 291.9, O-H in O 496.4
  formed: C-O in Oc1ncccc1C1CC1 474.1, O-H in O=NO 330.3